Calculated conformers (isolated molecules, atoms numbered as in the SMILES, hydrogens last, machine-learned potential, ±0.1 kcal/mol)

**Brc1ccccc1/C=N\[C@@H]1CCC[C@@H]2O[C@@H]21**

conformer	shape	relative energy (kcal/mol)
1	C6-C7-C8-N9 72°; C8-N9-C10-C11 -119°	0.00
2	C6-C7-C8-N9 95°; C8-N9-C10-C11 -101°	0.04
3	C6-C7-C8-N9 84°; C8-N9-C10-C11 -109°	0.06
4	C6-C7-C8-N9 -68°; C8-N9-C10-C11 -134°	0.94
5	C6-C7-C8-N9 64°; C8-N9-C10-C11 -174°	1.54

**CC(=O)O[C@@H](Br)CO**

conformer	shape	relative energy (kcal/mol)
1	C1-C2-O4-C5 -177°; C2-O4-C5-Br6 84°; O4-C5-C7-O8 64°; C5-C7-O8-H15 -67°	0.00
2	C1-C2-O4-C5 -177°; C2-O4-C5-Br6 83°; O4-C5-C7-O8 178°; C5-C7-O8-H15 63°	0.01
3	C1-C2-O4-C5 179°; C2-O4-C5-Br6 144°; O4-C5-C7-O8 56°; C5-C7-O8-H15 51°	1.67
4	C1-C2-O4-C5 -179°; C2-O4-C5-Br6 153°; O4-C5-C7-O8 -57°; C5-C7-O8-H15 -59°	2.16
5	C1-C2-O4-C5 176°; C2-O4-C5-Br6 -69°; O4-C5-C7-O8 162°; C5-C7-O8-H15 72°	2.98

**N#CC/C=N\CC#N**

conformer	shape	relative energy (kcal/mol)
1	C2-C3-C4-N5 157°; C4-N5-C6-C7 61°	0.00
2	C2-C3-C4-N5 116°; C4-N5-C6-C7 -178°	2.36

**CS(=O)(=O)[C@@H]1CC[C@H](CC#N)C1=O**

conformer	shape	relative energy (kcal/mol)
1	C1-S2-C5-C6 -173°; C7-C8-C9-C10 65°	0.00
2	C1-S2-C5-C6 -176°; C7-C8-C9-C10 63°	1.34
3	C1-S2-C5-C6 -174°; C7-C8-C9-C10 168°	1.94
4	C1-S2-C5-C6 177°; C7-C8-C9-C10 -52°	2.53

**c1[nH]nc2c1CCCCCO2**

conformer	shape	relative energy (kcal/mol)
1	differs in other angles	0.00
2	differs in other angles	2.30
3	differs in other angles	4.14

**O=C(O)[C@@]1(Oc2cccc(Cl)n2)CCC[C@@H]2COCC[C@H]21**

conformer	shape	relative energy (kcal/mol)
1	O1-C2-O3-H22 -2°; O1-C2-C4-O5 30°; C2-C4-O5-C6 56°; C4-O5-C6-C7 -178°; C2 on C4 axial; O5 on C4 equatorial; C17 on C16 equatorial; C20 on C21 equatorial; C15 on C16 equatorial; C4 on C21 equatorial	0.00
2	O1-C2-O3-H22 -6°; O1-C2-C4-O5 141°; C2-C4-O5-C6 -41°; C4-O5-C6-C7 -178°; C2 on C4 axial; O5 on C4 equatorial; C17 on C16 equatorial; C20 on C21 equatorial; C15 on C16 equatorial; C4 on C21 equatorial	1.28
3	O1-C2-O3-H22 177°; O1-C2-C4-O5 134°; C2-C4-O5-C6 89°; C4-O5-C6-C7 141°; C2 on C4 axial; O5 on C4 equatorial; C17 on C16 equatorial; C20 on C21 equatorial; C15 on C16 equatorial; C4 on C21 equatorial; hydrogen bond O3-H···N12 1.74 Å	1.50
4	O1-C2-O3-H22 179°; O1-C2-C4-O5 -177°; C2-C4-O5-C6 -172°; C4-O5-C6-C7 167°; C2 on C4 axial; O5 on C4 equatorial; C17 on C16 equatorial; C20 on C21 equatorial; C15 on C16 equatorial; C4 on C21 equatorial	2.42
5	O1-C2-O3-H22 0°; O1-C2-C4-O5 8°; C2-C4-O5-C6 -179°; C4-O5-C6-C7 -180°; C2 on C4 axial; O5 on C4 equatorial; C17 on C16 equatorial; C20 on C21 equatorial; C15 on C16 equatorial; C4 on C21 equatorial	4.32